Geometry and vibrations, computed (isolated molecules, Å, at the energy minimum)

C#C[C@H]1CC[C@H](S(=O)(=O)[C@H]2C[C@H](C(N)=O)NC[C@]2(F)NC(C)=O)C1, C15H22FN3O4S:

46
C#C[C@H]1CC[C@H](S(=O)(=O)[C@H]2C[C@H](C(N)=O)NC[C@]2(F)NC(C)=O)C1
C -2.709 4.821 -0.494
C -1.899 2.656 0.458
N 0.620 -1.088 2.008
C 1.271 -2.323 -1.987
H -1.545 3.281 1.277
H -0.348 -0.851 2.181
O 2.686 -1.187 2.979
O -0.620 -3.811 -2.135
C -2.116 3.523 -0.792
H 1.045 -5.659 -1.741
H -3.598 6.846 0.003
H 1.444 -1.154 5.200
F 1.724 0.074 0.335
O -2.400 -0.033 -1.093
H 0.610 0.247 4.515
H 0.852 2.049 -1.355
H -0.716 3.970 -2.424
C 1.025 -1.111 0.647
H 2.852 -2.164 0.970
C 0.793 -0.821 4.399
C 1.484 -1.057 3.080
H 2.377 -4.543 -1.529
C -0.775 1.666 0.060
C -0.713 3.596 -1.402
H -0.094 4.261 -0.797
H -0.600 -1.330 -2.393
H 1.468 -3.194 0.589
H -2.766 2.981 -1.483
N 2.399 -2.319 -1.061
H 3.006 -1.535 -1.259
C 1.981 -2.265 0.330
H 0.753 -0.252 -2.005
H -0.679 1.570 -2.102
H 1.676 -2.221 -2.997
H -2.810 2.164 0.789
H -0.165 -1.336 4.453
C -0.182 -1.180 -0.298
C -0.229 2.152 -1.297
N 1.421 -4.730 -1.772
C 0.578 -3.692 -1.960
C -3.178 5.899 -0.227
S -1.486 0.032 0.010
C 0.270 -1.195 -1.755
H -0.000 1.619 0.821
O -1.976 -0.251 1.341
H -0.730 -2.104 -0.086

Vibrational wavenumbers, cm⁻¹: 22, 32, 36, 44, 48, 59, 76, 82, 98, 111, 120, 128, 148, 165, 202, 210, 232, 242, 262, 275, 301, 308, 324, 331, 336, 380, 397, 431, 460, 484, 497, 501, 507, 527, 534, 542, 563, 577, 598, 600, 639, 650, 652, 677, 683, 697, 731, 738, 775, 790, 839, 852, 863, 892, 910, 935, 944, 950, 976, 996, 1012, 1020, 1025, 1039, 1040, 1062, 1090, 1095, 1105, 1112, 1115, 1146, 1156, 1170, 1186, 1202, 1217, 1246, 1254, 1276, 1285, 1288, 1296, 1299, 1304, 1309, 1322, 1337, 1342, 1346, 1354, 1368, 1386, 1391, 1398, 1403, 1407, 1478, 1483, 1494, 1494, 1495, 1500, 1506, 1514, 1584, 1598, 1767, 1776, 2174, 3042, 3044, 3053, 3054, 3055, 3056, 3065, 3076, 3087, 3114, 3121, 3129, 3131, 3135, 3148, 3162, 3174, 3462, 3515, 3542, 3590, 3736
Zero-point energy: 10.212 eV
Entropy at 298.15 K (vibrations below 60 cm^-1 counted as 60): 690.1 J/(mol K)
Rotational constants (GHz): 0.333, 0.153, 0.125

COC(=O)[C@H]1C[C@@H](S)CO1, C6H10O3S:

20
COC(=O)[C@H]1C[C@@H](S)CO1
H -1.960 -1.819 1.690
C 0.668 -0.591 0.030
O 1.575 1.558 -0.133
C -0.830 -2.340 -0.099
C 0.682 0.737 -0.704
H 0.648 3.345 -0.647
H -1.989 0.073 -0.976
S -2.752 -0.332 0.051
H -0.471 0.473 1.599
C 1.625 2.872 -0.702
C -1.467 -1.336 0.849
O 0.138 -1.588 -0.819
H -0.342 -3.140 0.471
C -0.234 -0.540 1.285
O -0.016 1.042 -1.634
H 2.351 3.417 -0.111
H -1.523 -2.770 -0.815
H 0.263 -1.051 2.108
H 1.697 -0.828 0.302
H 1.937 2.818 -1.742

Vibrational wavenumbers, cm⁻¹: 32, 80, 116, 142, 157, 218, 266, 312, 329, 348, 363, 403, 637, 681, 710, 718, 789, 844, 930, 939, 957, 988, 1011, 1050, 1071, 1103, 1149, 1186, 1192, 1217, 1227, 1245, 1246, 1309, 1317, 1323, 1385, 1410, 1481, 1495, 1497, 1509, 1521, 1811, 2670, 2996, 3054, 3067, 3070, 3107, 3136, 3140, 3150, 3181
Zero-point energy: 4.357 eV
Entropy at 298.15 K (vibrations below 60 cm^-1 counted as 60): 420.4 J/(mol K)
Rotational constants (GHz): 1.991, 0.775, 0.684

CCC[C@H](C)CC(=O)O, C7H14O2:

23
CCC[C@H](C)CC(=O)O
H 0.451 -0.460 3.362
H -2.333 -0.812 -1.694
H 0.758 -1.520 -1.598
H 0.362 -1.134 0.874
H 1.124 0.414 0.537
C 0.361 -0.530 -1.830
H -0.358 1.016 3.884
H -2.550 -0.489 0.022
O 1.601 1.546 -1.791
C -0.558 -0.031 -0.722
H -0.186 -0.634 -2.771
C -1.843 -0.852 -0.721
H 1.129 1.110 2.942
C -0.609 0.561 1.774
H -0.801 1.013 -0.937
C 1.515 0.391 -2.117
C 0.156 -0.085 0.627
C 0.196 0.558 3.066
H -1.554 0.039 1.937
O 2.476 -0.228 -2.837
H -1.628 -1.899 -0.496
H -0.862 1.588 1.499
H 3.153 0.439 -3.009

Vibrational wavenumbers, cm⁻¹: 35, 59, 73, 110, 164, 191, 238, 257, 313, 342, 381, 437, 511, 541, 644, 669, 747, 846, 865, 880, 921, 942, 987, 1019, 1062, 1097, 1132, 1147, 1189, 1198, 1238, 1286, 1297, 1315, 1337, 1362, 1380, 1410, 1416, 1419, 1429, 1465, 1486, 1501, 1506, 1508, 1512, 1517, 1816, 3002, 3029, 3032, 3034, 3039, 3046, 3057, 3078, 3086, 3101, 3108, 3115, 3124, 3768
Zero-point energy: 5.568 eV
Entropy at 298.15 K (vibrations below 60 cm^-1 counted as 60): 431.0 J/(mol K)
Rotational constants (GHz): 2.324, 0.846, 0.691

COC[C@H]1C=C1C(C)C, C8H14O:

23
COC[C@H]1C=C1C(C)C
H 0.105 0.659 -2.911
C -0.618 0.143 1.776
C -0.102 0.519 -1.841
H 2.186 -1.833 2.355
H 0.272 1.402 -1.306
H -1.888 2.425 -1.660
H 0.298 -1.621 -1.848
H -2.029 1.615 -3.235
H 1.079 -1.132 3.542
C 0.576 -0.713 -1.316
H -3.254 1.332 -1.979
O -1.499 0.389 -1.649
C -2.196 1.500 -2.159
H 2.989 -0.514 -0.852
H -0.108 1.107 1.797
H -1.096 -0.010 2.743
H -0.157 -1.926 1.515
H -1.383 0.177 1.002
H 2.062 -0.081 2.519
C 0.944 -0.818 0.138
C 0.386 -0.976 1.499
C 1.937 -0.632 -0.673
C 1.496 -1.012 2.542

Vibrational wavenumbers, cm⁻¹: 45, 61, 85, 118, 182, 197, 228, 234, 268, 309, 335, 432, 456, 477, 585, 682, 732, 878, 923, 936, 977, 989, 995, 1023, 1064, 1105, 1126, 1150, 1165, 1186, 1200, 1213, 1232, 1266, 1333, 1360, 1378, 1403, 1421, 1426, 1479, 1496, 1498, 1499, 1507, 1510, 1519, 1523, 1821, 2964, 2989, 3003, 3022, 3032, 3036, 3042, 3080, 3107, 3112, 3120, 3127, 3134, 3280
Zero-point energy: 5.522 eV
Entropy at 298.15 K (vibrations below 60 cm^-1 counted as 60): 431.1 J/(mol K)
Rotational constants (GHz): 2.788, 0.931, 0.745